Distorted molecules: computed positions (Å) and forces (eV/Å, ±0.009); atoms in the order of the SMILES, hydrogens last

## C[C@H](CCN(C)C)N=[N+]=[N-]

Energy above the relaxed shape: 0.90 eV

atom	x (Å)	y (Å)	z (Å)	Fx (eV/Å)	Fy (eV/Å)	Fz (eV/Å)
C1	2.58	1.02	-1.34	0.00	0.02	0.01
C2	1.40	0.73	-0.43	-0.01	0.01	-0.02
C3	0.12	0.50	-1.22	0.03	-0.01	0.01
C4	-1.10	0.28	-0.34	0.04	0.10	-0.05
N5	-0.90	-0.76	0.65	-0.84	-0.06	0.23
C6	-1.97	-0.74	1.63	-2.26	-0.54	-1.58
C7	-0.81	-2.08	0.04	0.06	-0.11	-0.01
N8	1.24	1.91	0.46	0.00	-0.01	0.00
N9	0.87	1.65	1.60	0.03	0.03	-0.06
N10	0.53	1.55	2.68	-0.03	-0.02	0.06
H11	2.40	1.93	-1.91	0.00	-0.01	0.00
H12	2.72	0.19	-2.04	0.00	-0.01	0.00
H13	3.49	1.15	-0.76	0.00	0.00	0.00
H14	1.60	-0.15	0.18	0.01	-0.01	0.01
H15	0.28	-0.34	-1.90	0.00	0.01	0.00
H16	-0.06	1.38	-1.85	-0.01	0.00	0.00
H17	-1.98	0.05	-0.98	0.01	-0.04	0.07
H18	-1.33	1.20	0.19	-0.01	-0.01	0.00
H19	-1.80	-1.50	2.39	-0.28	-0.10	-0.19
H20	-1.99	0.23	2.12	-0.29	0.00	-0.18
H21	-3.25	-0.98	1.03	3.54	0.67	1.67
H22	-0.67	-2.83	0.82	-0.01	0.01	-0.02
H23	-1.72	-2.33	-0.53	0.00	0.06	0.04
H24	0.05	-2.13	-0.63	0.02	0.01	0.01

## CS[C@H](O)/C=C/C(=O)NC(C)=O

Energy above the relaxed shape: 0.38 eV

atom	x (Å)	y (Å)	z (Å)	Fx (eV/Å)	Fy (eV/Å)	Fz (eV/Å)
C1	1.99	-2.10	-1.02	0.05	0.78	-1.70
S2	2.34	-2.87	0.51	0.07	-0.50	0.96
C3	0.92	-2.28	1.48	-0.07	-0.06	0.73
O4	-0.33	-2.78	1.01	0.60	0.86	0.25
C5	0.92	-0.80	1.51	-2.09	0.98	-1.56
C6	-0.02	-0.05	0.82	2.07	-2.50	1.92
C7	0.09	1.37	0.94	0.13	3.21	-0.32
O8	0.84	2.02	1.67	-0.56	-1.15	-0.37
N9	-0.76	2.16	0.11	0.13	0.86	0.11
C10	-1.56	1.80	-0.97	0.37	0.38	1.26
C11	-2.25	2.98	-1.55	-2.38	-0.62	-1.32
O12	-1.70	0.66	-1.33	-0.21	-0.72	-0.64
H13	2.59	-2.60	-1.80	-0.06	0.03	0.36
H14	0.95	-2.25	-1.31	0.07	0.14	0.19
H15	2.25	-1.03	-1.06	-0.26	-0.54	0.19
H16	1.12	-2.61	2.52	-0.06	-0.15	-0.60
H17	-0.18	-3.71	0.86	-0.05	-0.71	-0.16
H18	1.71	-0.32	2.05	0.30	0.18	0.18
H19	-0.80	-0.54	0.30	-0.29	0.09	-0.30
H20	-0.69	3.19	0.26	0.20	-1.45	0.10
H21	-2.87	2.61	-2.44	0.97	0.55	1.06
H22	-2.98	3.41	-0.85	0.45	-0.23	-0.08
H23	-1.59	3.75	-1.86	0.60	0.56	-0.26

## O=CC(=O)C(F)F

Energy above the relaxed shape: 0.25 eV

atom	x (Å)	y (Å)	z (Å)	Fx (eV/Å)	Fy (eV/Å)	Fz (eV/Å)
O1	-0.58	1.77	0.87	-0.95	-0.02	0.35
C2	0.25	1.44	0.09	2.06	1.33	0.09
C3	0.64	0.01	-0.17	-1.11	-1.49	-1.15
O4	1.64	-0.26	-0.77	0.13	0.13	0.39
C5	-0.46	-1.08	0.15	1.35	0.42	-1.90
F6	0.02	-2.32	-0.07	-0.31	0.67	-0.36
F7	-1.52	-0.79	-0.68	0.59	-0.40	0.11
H8	0.99	2.20	-0.36	-0.85	-0.80	0.05
H9	-0.79	-1.04	1.12	-0.91	0.17	2.42

## SCOCc1ccc(Cl)cc1

Energy above the relaxed shape: 1.63 eV

atom	x (Å)	y (Å)	z (Å)	Fx (eV/Å)	Fy (eV/Å)	Fz (eV/Å)
S1	1.79	-1.71	-2.58	0.73	-0.79	0.92
C2	2.12	-1.00	-0.91	-2.95	-0.31	-0.05
O3	1.55	-1.69	0.19	-1.04	-0.26	0.33
C4	0.05	-1.70	0.30	3.60	3.97	-5.09
C5	-0.48	-0.31	0.41	-2.46	-1.38	-1.56
C6	-1.56	0.10	-0.47	1.84	5.27	4.11
C7	-2.08	1.50	-0.30	4.04	-6.10	1.46
C8	-1.55	2.24	0.71	-2.04	2.25	-1.11
Cl9	-2.25	3.88	0.89	0.50	-0.62	0.10
C10	-0.57	1.83	1.51	2.25	-1.18	3.24
C11	-0.09	0.48	1.43	1.44	3.23	1.45
H12	2.48	-2.87	-2.29	-0.52	0.74	-0.38
H13	3.13	-0.95	-0.69	2.23	-0.10	0.20
H14	1.72	0.00	-0.96	-0.16	0.48	-0.16
H15	-0.15	-2.29	1.04	-1.05	-3.33	4.52
H16	-0.28	-2.10	-0.62	-0.59	-0.76	-0.89
H17	-1.85	-0.44	-1.28	-0.97	-1.85	-2.29
H18	-2.77	1.77	-0.95	-3.18	1.71	-2.63
H19	-0.20	2.47	2.36	-0.47	-0.73	-1.28
H20	0.78	0.25	2.12	-1.20	-0.24	-0.89

## NC[C@H](CCF)N=O

Energy above the relaxed shape: 0.63 eV

atom	x (Å)	y (Å)	z (Å)	Fx (eV/Å)	Fy (eV/Å)	Fz (eV/Å)
N1	1.42	1.56	-0.84	1.05	-0.63	0.01
C2	1.28	0.99	0.47	-0.53	-2.07	-0.61
C3	0.01	0.19	0.60	-1.39	0.14	-1.63
C4	-0.18	-0.89	-0.56	-1.36	2.38	1.36
C5	-1.31	-1.83	-0.30	0.05	-0.14	2.21
F6	-1.04	-2.60	0.95	-0.48	1.33	-2.12
N7	-1.10	1.24	0.38	-1.46	-2.24	2.88
O8	-2.02	1.04	1.22	1.66	0.92	-2.09
H9	0.74	2.26	-1.02	-0.52	0.66	-0.01
H10	2.34	1.98	-0.88	-0.09	0.21	-0.37
H11	2.01	0.21	0.62	1.00	-0.08	-0.16
H12	1.37	1.64	1.28	0.02	1.32	1.30
H13	-0.14	-0.35	1.53	0.05	0.56	0.17
H14	-0.36	-0.28	-1.44	-0.13	-0.31	-0.41
H15	0.72	-1.39	-0.70	1.60	-0.97	-0.22
H16	-2.29	-1.33	-0.16	0.49	-0.11	0.32
H17	-1.43	-2.53	-1.08	0.05	-0.97	-0.65

## FC(F)(F)O/C=C/C=C\S

Energy above the relaxed shape: 4.29 eV

atom	x (Å)	y (Å)	z (Å)	Fx (eV/Å)	Fy (eV/Å)	Fz (eV/Å)
F1	3.63	0.39	-0.63	-2.09	-2.47	0.44
C2	3.04	-0.72	-0.10	2.30	-3.22	1.38
F3	3.37	-0.67	1.28	-1.37	-0.07	-3.25
F4	3.74	-1.93	-0.57	-2.46	4.03	0.96
O5	1.56	-0.97	-0.30	13.76	-9.24	-4.52
C6	0.94	-0.09	0.13	-11.74	11.62	5.46
C7	-0.47	-0.24	-0.04	3.59	6.23	2.71
C8	-1.36	0.91	0.32	-0.96	-3.07	1.40
C9	-2.77	0.73	0.36	3.90	0.29	-2.33
S10	-3.39	-0.49	-0.81	-2.83	1.31	1.32
H11	1.42	0.84	0.68	-1.06	-1.94	-1.24
H12	-0.75	-1.05	-0.52	-1.53	-3.51	-2.05
H13	-0.80	1.62	0.93	-0.83	0.32	-0.43
H14	-3.28	1.65	0.37	-1.17	0.73	0.65
H15	-4.80	-0.06	-0.59	2.47	-1.01	-0.51

## O[C@H]1C=CCC[C@H]1F

Energy above the relaxed shape: 4.74 eV

atom	x (Å)	y (Å)	z (Å)	Fx (eV/Å)	Fy (eV/Å)	Fz (eV/Å)
O1	0.46	-0.60	-2.33	-5.84	0.70	-7.23
C2	0.68	-0.24	-1.12	3.64	-5.49	5.62
C3	0.55	1.14	-0.75	-3.85	-7.47	6.58
C4	0.00	1.52	0.38	-0.40	-3.62	-0.50
C5	-0.61	0.63	1.37	1.34	-0.02	1.79
C6	-0.02	-0.78	1.30	-9.86	1.37	-7.18
C7	-0.22	-1.28	-0.24	3.11	6.61	2.01
F8	-1.47	-0.98	-0.67	-1.42	-0.50	0.13
H9	-0.64	-0.39	-2.50	4.41	-0.94	0.39
H10	1.88	-0.74	-1.00	-2.74	1.79	0.39
H11	0.93	1.71	-1.31	4.88	8.08	-7.73
H12	-0.14	2.48	0.48	-0.58	5.34	1.02
H13	-0.23	0.96	2.33	-0.18	0.55	0.43
H14	-1.69	0.83	1.44	0.14	-0.92	-0.27
H15	0.84	-0.93	1.59	8.86	-0.85	2.76
H16	-0.64	-1.49	1.67	-2.06	-1.91	2.55
H17	0.02	-2.26	-0.35	0.53	-2.71	-0.75

## COc1ccc(CSCN)cc1

Energy above the relaxed shape: 0.34 eV

atom	x (Å)	y (Å)	z (Å)	Fx (eV/Å)	Fy (eV/Å)	Fz (eV/Å)
C1	3.16	-1.06	2.18	-0.62	-0.77	0.82
O2	1.96	-0.30	2.51	1.29	-0.84	-0.49
C3	0.93	-0.38	1.61	1.79	-0.87	0.28
C4	0.96	-1.16	0.46	0.03	-0.02	-0.75
C5	-0.17	-1.15	-0.38	0.78	-0.36	0.07
C6	-1.28	-0.40	-0.08	0.01	0.57	1.91
C7	-2.45	-0.38	-0.98	0.29	0.88	-0.43
S8	-2.65	1.23	-1.82	-0.49	0.24	0.18
C9	-1.07	1.38	-2.67	0.80	-0.89	0.03
N10	0.10	1.89	-1.97	-1.05	2.77	-0.04
C11	-1.29	0.34	1.16	0.11	-0.74	-1.37
C12	-0.17	0.34	1.98	-2.10	0.85	-0.11
H13	3.87	-0.90	3.02	-0.65	0.02	-0.65
H14	3.60	-0.73	1.24	-0.05	0.13	0.01
H15	2.94	-2.17	2.10	0.11	1.39	0.13
H16	1.85	-1.71	0.13	-0.51	0.23	0.36
H17	-0.16	-1.76	-1.28	0.04	0.16	0.13
H18	-3.37	-0.49	-0.45	-0.60	-0.28	0.26
H19	-2.35	-1.14	-1.74	-0.14	-0.41	-0.23
H20	-1.26	1.99	-3.55	-0.04	0.24	-0.15
H21	-0.81	0.38	-3.02	-0.07	-0.01	-0.14
H22	-0.16	2.86	-1.63	0.67	-1.62	-0.61
H23	0.27	1.39	-1.13	0.07	-0.69	0.65
H24	-2.20	0.89	1.39	0.24	0.08	0.19
H25	-0.16	0.90	2.90	0.11	-0.10	-0.07